Calculated electron affinities of radicals (isolated molecules, 298.15 K, ±0.5 kcal/mol)

radical: anion | electron affinity (kcal/mol)
[CH2]C(=O)NC1NC1c1ccc(F)cc1: [CH2-]C(=O)NC1NC1c1ccc(F)cc1 | 46.4
CC(=O)[N]C1NC1c1ccc(F)cc1: CC(=O)[N-]C1NC1c1ccc(F)cc1 | 67.9
CC(=O)NC1[N]C1c1ccc(F)cc1: CC(=O)NC1[N-]C1c1ccc(F)cc1 | 50.8
COc1ccc(C([NH])=O)nn1: COc1ccc(C([NH-])=O)nn1 | 71.5
[NH]C(=O)c1ccc(F)cc1CCO: [NH-]C(=O)c1ccc(F)cc1CCO | 80.9
[NH]C(C(=O)OCS)C(F)(F)F: [NH-]C(C(=O)OCS)C(F)(F)F | 48.3
N[C](C(=O)OCS)C(F)(F)F: N[C-](C(=O)OCS)C(F)(F)F | 49.4
NC(C(=O)OC[S])C(F)(F)F: NC(C(=O)OC[S-])C(F)(F)F | 61.6
CO[C]1C(=O)NC(=O)C1[N+](=O)[O-]: CO[C-]1C(=O)NC(=O)C1[N+](=O)[O-] | 57.6
CN(C)[CH]C(=O)OCP(C)C: CN(C)[CH-]C(=O)OCP(C)C | 30.8